Calculated bond dissociation enthalpy by substituent (isolated molecules, 298.15 K, ±3 kJ/mol)

substituent	molecule	product	bond dissociation enthalpy (kJ/mol)
fluoro	CCOC(=O)c1cccc(F)c1	CCO[C]=O + Fc1c[c]ccc1	448.5
mercapto	CCOC(=O)c1cccc(S)c1	CCO[C]=O + Sc1c[c]ccc1	448.7
hydroxymethyl	CCOC(=O)c1cccc(CO)c1	CCO[C]=O + OCc1c[c]ccc1	449.2
methylsulfonyl	CCOC(=O)c1cccc(S(C)(=O)=O)c1	CCO[C]=O + CS(=O)(=O)c1c[c]ccc1	449.4
cyclopropyl	CCOC(=O)c1cccc(C2CC2)c1	CCO[C]=O + [c]1cccc(C2CC2)c1	449.4
cyano	CCOC(=O)c1cccc(C#N)c1	CCO[C]=O + N#Cc1c[c]ccc1	449.5
acetoxy	CCOC(=O)c1cccc(OC(C)=O)c1	CCO[C]=O + CC(=O)Oc1c[c]ccc1	449.6
carboxy	CCOC(=O)c1cccc(C(=O)O)c1	CCO[C]=O + O=C(O)c1c[c]ccc1	449.6
methoxycarbonyl	CCOC(=O)c1cccc(C(=O)OC)c1	CCO[C]=O + COC(=O)c1c[c]ccc1	449.7
aminomethyl	CCOC(=O)c1cccc(CN)c1	CCO[C]=O + NCc1c[c]ccc1	450.0
acetyl	CCOC(=O)c1cccc(C(C)=O)c1	CCO[C]=O + CC(=O)c1c[c]ccc1	450.2
carbamoyl	CCOC(=O)c1cccc(C(N)=O)c1	CCO[C]=O + NC(=O)c1c[c]ccc1	451.3

substituent	molecule	product	bond dissociation enthalpy (kJ/mol)
dimethylamino	CN(C)c1cccc(C(=O)OCS(C)(=O)=O)c1	CN(C)c1c[c]cc(C(=O)OCS(C)(=O)=O)c1 + [H]	471.6
acetamido	CC(=O)Nc1cccc(C(=O)OCS(C)(=O)=O)c1	CC(=O)Nc1c[c]cc(C(=O)OCS(C)(=O)=O)c1 + [H]	472.5
cyclopropyl	CS(=O)(=O)COC(=O)c1cccc(C2CC2)c1	CS(=O)(=O)COC(=O)c1c[c]cc(C2CC2)c1 + [H]	473.0
methyl	Cc1cccc(C(=O)OCS(C)(=O)=O)c1	Cc1c[c]cc(C(=O)OCS(C)(=O)=O)c1 + [H]	473.2
H	CS(=O)(=O)COC(=O)c1ccccc1	CS(=O)(=O)COC(=O)c1c[c]ccc1 + [H]	474.0
hydroxy	CS(=O)(=O)COC(=O)c1cccc(O)c1	CS(=O)(=O)COC(=O)c1c[c]cc(O)c1 + [H]	474.1
mercapto	CS(=O)(=O)COC(=O)c1cccc(S)c1	CS(=O)(=O)COC(=O)c1c[c]cc(S)c1 + [H]	474.1
ethynyl	C#Cc1cccc(C(=O)OCS(C)(=O)=O)c1	C#Cc1c[c]cc(C(=O)OCS(C)(=O)=O)c1 + [H]	475.0
fluoro	CS(=O)(=O)COC(=O)c1cccc(F)c1	CS(=O)(=O)COC(=O)c1c[c]cc(F)c1 + [H]	475.5
methylsulfonyl	CS(=O)(=O)COC(=O)c1cccc(S(C)(=O)=O)c1	CS(=O)(=O)COC(=O)c1c[c]cc(S(C)(=O)=O)c1 + [H]	475.9
trifluoromethyl	CS(=O)(=O)COC(=O)c1cccc(C(F)(F)F)c1	CS(=O)(=O)COC(=O)c1c[c]cc(C(F)(F)F)c1 + [H]	476.7
nitro	CS(=O)(=O)COC(=O)c1cccc([N+](=O)[O-])c1	CS(=O)(=O)COC(=O)c1c[c]cc([N+](=O)[O-])c1 + [H]	477.3

substituent	molecule	product	bond dissociation enthalpy (kJ/mol)
carbamoyl	NC(=O)c1ccc2ccc(F)nc2c1	NC(=O)c1[c]c2nc(F)ccc2cc1 + [H]	473.7
acetyl	CC(=O)c1ccc2ccc(F)nc2c1	CC(=O)c1[c]c2nc(F)ccc2cc1 + [H]	478.3
isopropyl	CC(C)c1ccc2ccc(F)nc2c1	CC(C)c1[c]c2nc(F)ccc2cc1 + [H]	479.7
phenyl	Fc1ccc2ccc(-c3ccccc3)cc2n1	Fc1ccc2ccc(-c3ccccc3)[c]c2n1 + [H]	481.4
aminomethyl	NCc1ccc2ccc(F)nc2c1	NCc1[c]c2nc(F)ccc2cc1 + [H]	481.6
benzyl	Fc1ccc2ccc(Cc3ccccc3)cc2n1	Fc1ccc2ccc(Cc3ccccc3)[c]c2n1 + [H]	481.6
mercapto	Fc1ccc2ccc(S)cc2n1	Fc1ccc2ccc(S)[c]c2n1 + [H]	482.6
vinyl	C=Cc1ccc2ccc(F)nc2c1	C=Cc1[c]c2nc(F)ccc2cc1 + [H]	482.8
acetamido	CC(=O)Nc1ccc2ccc(F)nc2c1	CC(=O)Nc1[c]c2nc(F)ccc2cc1 + [H]	484.1
methoxycarbonyl	COC(=O)c1ccc2ccc(F)nc2c1	COC(=O)c1[c]c2nc(F)ccc2cc1 + [H]	486.0
chloro	Fc1ccc2ccc(Cl)cc2n1	Fc1ccc2ccc(Cl)[c]c2n1 + [H]	489.4
fluoro	Fc1ccc2ccc(F)nc2c1	Fc1[c]c2nc(F)ccc2cc1 + [H]	493.6